Calculated bond dissociation enthalpies of CC(=O)CC(C)=S (isolated molecules, 298.15 K, ±0.4 kcal/mol):

bond: radicals formed; bond dissociation enthalpy (kcal/mol)
C-H: [CH2]C(=O)CC(C)=S + hydrogen atom, [H]; 96.2
C-C: CC(=O)C[C]=S + methyl radical, [CH3]; 85.7
C-H: [CH2]C(=S)CC(C)=O + hydrogen atom, [H]; 84.9
C-C: methyl radical, [CH3] + CC(=S)C[C]=O; 84.8
C-H: CC(=O)[CH]C(C)=S + hydrogen atom, [H]; 82.2
C-C: [CH2]C(C)=O + C[C]=S; 78.2
C-C: acetyl radical, C[C]=O + [CH2]C(C)=S; 65.5